Relaxed molecules: calculated positions (Å); atoms in the order of the SMILES, hydrogens last

## N=C(CC(=O)O)OCc1ccco1

Bonds of each atom but hydrogen, with their lengths:
N1: C2 1.264, H14 1.015
C2: N1 1.264, C3 1.506, O7 1.352
C3: C2 1.506, C4 1.503, H15 1.091, H16 1.090
C4: C3 1.503, O5 1.203, O6 1.346
O5: C4 1.203
O6: C4 1.346, H17 0.965
O7: C2 1.352, C8 1.439
C8: O7 1.439, C9 1.479, H18 1.086, H19 1.087
C9: C8 1.479, C10 1.357, O13 1.367
C10: C9 1.357, C11 1.429, H20 1.075
C11: C10 1.429, C12 1.355, H21 1.075
C12: C11 1.355, O13 1.358, H22 1.074
O13: C9 1.367, C12 1.358

N1: at (-1.215, -0.065, 1.131)
C2: at (0.044, -0.119, 1.225)
C3: at (0.923, -1.145, 1.891)
C4: at (0.233, -2.269, 2.612)
O5: at (-0.950, -2.469, 2.699)
O6: at (1.144, -3.078, 3.184)
O7: at (0.852, 0.824, 0.691)
C8: at (0.189, 1.873, -0.037)
C9: at (-0.126, 1.480, -1.428)
C10: at (-1.226, 0.956, -2.026)
C11: at (-0.892, 0.784, -3.405)
C12: at (0.387, 1.213, -3.537)
O13: at (0.874, 1.644, -2.345)
H14: at (-1.623, -0.859, 1.615)
H15: at (1.583, -1.583, 1.141)
H16: at (1.584, -0.644, 2.598)
H17: at (0.647, -3.778, 3.625)
H18: at (0.898, 2.695, -0.036)
H19: at (-0.721, 2.153, 0.487)
H20: at (-2.146, 0.711, -1.526)
H21: at (-1.515, 0.394, -4.189)
H22: at (1.060, 1.282, -4.371)

## COC(=O)[C@H]1NC(=O)[C@H]1F

Bonds of each atom but hydrogen, with their lengths:
C1: O2 1.435, H11 1.087, H12 1.083, H13 1.086
O2: C1 1.435, C3 1.333
C3: O2 1.333, O4 1.201, C5 1.512
O4: C3 1.201
C5: C3 1.512, N6 1.453, C9 1.555, H14 1.088
N6: C5 1.453, C7 1.375, H15 1.007
C7: N6 1.375, O8 1.195, C9 1.548
O8: C7 1.195
C9: C5 1.555, C7 1.548, F10 1.363, H16 1.087
F10: C9 1.363

C1: at (0.563, -2.227, 1.652)
O2: at (-0.262, -1.420, 0.799)
C3: at (0.090, -0.136, 0.744)
O4: at (0.978, 0.369, 1.375)
C5: at (-0.801, 0.603, -0.228)
N6: at (-0.520, 2.024, -0.344)
C7: at (0.066, 1.954, -1.586)
O8: at (0.649, 2.740, -2.271)
C9: at (-0.344, 0.466, -1.708)
F10: at (0.693, -0.394, -1.917)
H11: at (0.515, -1.860, 2.674)
H12: at (0.158, -3.229, 1.583)
H13: at (1.592, -2.200, 1.306)
H14: at (-1.844, 0.352, -0.044)
H15: at (-0.395, 2.709, 0.384)
H16: at (-1.139, 0.253, -2.418)

## C=C(CO/C=C/C(C)(C)C)N(C)C

Bonds of each atom but hydrogen, with their lengths:
C1: C2 1.344, H14 1.078, H15 1.077
C2: C1 1.344, C3 1.500, N11 1.392
C3: C2 1.500, O4 1.423, H16 1.091, H17 1.094
O4: C3 1.423, C5 1.359
C5: O4 1.359, C6 1.335, H18 1.080
C6: C5 1.335, C7 1.509, H19 1.084
C7: C6 1.509, C8 1.525, C9 1.532, C10 1.532
C8: C7 1.525, H20 1.091, H21 1.090, H22 1.090
C9: C7 1.532, H23 1.091, H24 1.091, H25 1.090
C10: C7 1.532, H26 1.090, H27 1.092, H28 1.090
N11: C2 1.392, C12 1.446, C13 1.455
C12: N11 1.446, H29 1.098, H30 1.088, H31 1.088
C13: N11 1.455, H32 1.089, H33 1.095, H34 1.085

C1: at (-2.087, -2.600, -1.775)
C2: at (-2.025, -1.809, -0.690)
C3: at (-1.025, -0.691, -0.663)
O4: at (0.093, -1.089, 0.123)
C5: at (1.079, -0.164, 0.260)
C6: at (1.125, 1.061, -0.269)
C7: at (2.261, 2.038, -0.086)
C8: at (3.357, 1.505, 0.830)
C9: at (1.698, 3.334, 0.507)
C10: at (2.863, 2.346, -1.461)
N11: at (-2.883, -1.895, 0.403)
C12: at (-3.809, -3.005, 0.389)
C13: at (-2.331, -1.636, 1.724)
H14: at (-1.442, -2.393, -2.614)
H15: at (-2.764, -3.434, -1.859)
H16: at (-0.695, -0.473, -1.680)
H17: at (-1.466, 0.216, -0.239)
H18: at (1.870, -0.559, 0.880)
H19: at (0.312, 1.416, -0.892)
H20: at (3.806, 0.597, 0.426)
H21: at (2.972, 1.287, 1.826)
H22: at (4.145, 2.251, 0.930)
H23: at (1.273, 3.153, 1.495)
H24: at (2.485, 4.084, 0.601)
H25: at (0.914, 3.743, -0.130)
H26: at (2.103, 2.734, -2.140)
H27: at (3.653, 3.095, -1.375)
H28: at (3.287, 1.446, -1.906)
H29: at (-3.298, -3.976, 0.424)
H30: at (-4.466, -2.924, 1.252)
H31: at (-4.416, -2.968, -0.513)
H32: at (-3.157, -1.522, 2.425)
H33: at (-1.684, -2.449, 2.070)
H34: at (-1.750, -0.720, 1.728)